Vibrations, computed (isolated molecules, harmonic):

COc1ccc(CC[C@@H](Cl)[C@H]2CO2)cc1, C12H15ClO2:

Frequencies (harmonic, cm-1): 27, 31, 38, 78, 92, 132, 142, 172, 227, 248, 270, 296, 350, 362, 408, 418, 424, 476, 490, 527, 571, 647, 686, 722, 746, 824, 830, 838, 849, 876, 888, 953, 960, 975, 976, 1025, 1033, 1083, 1093, 1114, 1125, 1145, 1165, 1173, 1183, 1185, 1197, 1213, 1232, 1238, 1271, 1285, 1288, 1319, 1336, 1345, 1376, 1394, 1452, 1455, 1477, 1480, 1496, 1506, 1518, 1533, 1556, 1629, 1665, 3022, 3026, 3049, 3077, 3090, 3102, 3104, 3111, 3139, 3159, 3164, 3176, 3203, 3208, 3219
Zero-point energy: 6.756 eV
Entropy at 298.15 K (vibrations below 60 cm^-1 counted as 60): 511.4 J/(mol K)
Rotational constants (GHz): 0.855, 0.262, 0.251

CNC[Si@@](C)(c1cc(C(C)=O)c[nH]1)[C@@H](C)[N+](=O)[O-], C11H19N3O3Si:

Frequencies (harmonic, cm-1): 16, 35, 40, 60, 70, 80, 100, 109, 118, 129, 144, 147, 167, 174, 196, 200, 228, 239, 250, 266, 286, 304, 329, 367, 405, 466, 502, 521, 556, 592, 639, 642, 669, 674, 709, 743, 754, 775, 797, 825, 829, 843, 867, 893, 919, 943, 958, 984, 992, 993, 1046, 1068, 1087, 1125, 1133, 1139, 1158, 1171, 1194, 1217, 1244, 1280, 1296, 1305, 1321, 1343, 1382, 1389, 1420, 1424, 1444, 1454, 1462, 1465, 1468, 1478, 1487, 1495, 1499, 1507, 1510, 1513, 1527, 1586, 1593, 1732, 2958, 2992, 3027, 3034, 3044, 3049, 3081, 3089, 3115, 3119, 3121, 3125, 3127, 3142, 3162, 3247, 3258, 3455, 3510
Zero-point energy: 8.193 eV
Entropy at 298.15 K (vibrations below 60 cm^-1 counted as 60): 632.6 J/(mol K)
Rotational constants (GHz): 0.531, 0.238, 0.217

FC[C@@H]1CCC=C[C@H]1[SiH3], C7H13FSi:

Frequencies (harmonic, cm-1): 75, 111, 138, 153, 171, 199, 274, 350, 429, 446, 472, 561, 599, 640, 689, 761, 801, 859, 892, 935, 943, 959, 965, 968, 976, 994, 1046, 1066, 1080, 1116, 1130, 1164, 1195, 1221, 1263, 1283, 1307, 1342, 1375, 1383, 1387, 1432, 1435, 1488, 1501, 1516, 1692, 2242, 2247, 2251, 3014, 3021, 3029, 3046, 3050, 3065, 3091, 3110, 3152, 3174
Zero-point energy: 4.976 eV
Entropy at 298.15 K (vibrations below 60 cm^-1 counted as 60): 405.3 J/(mol K)
Rotational constants (GHz): 1.473, 1.231, 0.876

CCCN(C)C(=O)CNC(C)=O, C8H16N2O2:

Frequencies (harmonic, cm-1): 24, 49, 51, 66, 80, 89, 119, 130, 195, 209, 247, 269, 275, 301, 394, 432, 468, 512, 514, 584, 616, 648, 656, 766, 818, 882, 910, 983, 992, 1014, 1017, 1051, 1063, 1110, 1116, 1153, 1162, 1196, 1252, 1266, 1279, 1303, 1320, 1365, 1386, 1400, 1408, 1424, 1444, 1481, 1482, 1490, 1494, 1498, 1507, 1510, 1515, 1519, 1540, 1550, 1709, 1734, 3034, 3036, 3038, 3041, 3048, 3059, 3076, 3080, 3103, 3112, 3122, 3135, 3146, 3148, 3168, 3613
Zero-point energy: 6.633 eV
Entropy at 298.15 K (vibrations below 60 cm^-1 counted as 60): 510.2 J/(mol K)
Rotational constants (GHz): 1.578, 0.460, 0.393